## Electron affinities of radicals (computed, gas phase, 298.15 K, from a machine-learned potential, ±0.6 kcal/mol)

| radical | anion | electron affinity (kcal/mol) |
| --- | --- | --- |
| [C]#Cc1ccc2cc(-c3ccccc3)oc2c1 | [C-]#Cc1ccc2cc(-c3ccccc3)oc2c1 | 73.5 |